Heats of reaction, computed (gas phase, 298.15 K, ±2 to 5 kJ/mol)

reaction,ΔH (kJ/mol),ΔG (kJ/mol)
CC(=O)OC1CC([N+](=O)[O-])C(=O)O1 + ClCl → CC(=O)OC1CC(Cl)([N+](=O)[O-])C(=O)O1 + Cl,-91.1,-89.5
CC(=O)OC1CC([N+](=O)[O-])C(=O)O1 + O → CC(=O)O + O=C1OC(O)CC1[N+](=O)[O-],-4.5,-10.5
CC(=O)OC1CC([N+](=O)[O-])C(=O)O1 + 3 [H][H] → CC(=O)OC1CC(N)C(=O)O1 + 2 O,-460.8,-449.4
CC(=O)OC1CC([N+](=O)[O-])C(=O)O1 + C → CC + O=COC1CC([N+](=O)[O-])C(=O)O1,46.6,45.2
CSCC=CC(=O)CCl + C=CC=C → CSCC1CC=CCC1C(=O)CCl,-154.8,-89.3
CSCC=CC(=O)CCl + ClCl → O=C(C=CCSCCl)CCl + Cl,-117.8,-112.2
CSCC=CC(=O)CCl + C#N → CSCC=CC(O)(C#N)CCl,-40.8,8.2
CSCC=CC(=O)CCl + C → CCl + CSCC=CC(C)=O,1.6,-4.4
CSC1COCCC1O + OO → CS(=O)C1COCCC1O + O,-220.3,-212.6
CSC1COCCC1O → CSC1C=CCOC1 + O,52.0,3.3
CSC1COCCC1O → CSC1=CCCOC1 + O,47.3,-3.0
CSC1COCCC1O + ClCl → OC1CCOCC1SCCl + Cl,-113.3,-110.7
O=[N+]([O-])c1c(Oc2ccccc2)ccc2cncnc12 + O[N+](=O)[O-] → O=[N+]([O-])c1cc2cncnc2c([N+](=O)[O-])c1Oc1ccccc1 + O,-88.5,-81.3
O=[N+]([O-])c1c(Oc2ccccc2)ccc2cncnc12 + O[N+](=O)[O-] → O=[N+]([O-])c1ncc2ccc(Oc3ccccc3)c([N+](=O)[O-])c2n1 + O,-98.8,-93.6
O=[N+]([O-])c1c(Oc2ccccc2)ccc2cncnc12 + ClCl → O=[N+]([O-])c1c(Oc2ccc(Cl)cc2)ccc2cncnc12 + Cl,-118.8,-115.5
O=[N+]([O-])c1c(Oc2ccccc2)ccc2cncnc12 + 3 [H][H] → Nc1c(Oc2ccccc2)ccc2cncnc12 + 2 O,-510.6,-494.9
O=CCCc1cccc(Cc2ccccc2)c1 + [H][H] → OCCCc1cccc(Cc2ccccc2)c1,-71.2,-35.2
O=CCCc1cccc(Cc2ccccc2)c1 + C → Cc1cccc(CCC=O)c1 + Cc1ccccc1,11.7,-7.4
O=CCCc1cccc(Cc2ccccc2)c1 + ClCl → O=CCCc1cccc(Cc2ccccc2Cl)c1 + Cl,-125.5,-124.0
O=CCCc1cccc(Cc2ccccc2)c1 + CN → CN=CCCc1cccc(Cc2ccccc2)c1 + O,-17.9,-12.1
O=C[SiH2]OCc1ccc([N+](=O)[O-])cc1 + ClCl → O=C[SiH2]OCc1ccc([N+](=O)[O-])c(Cl)c1 + Cl,-92.4,-89.7
O=C[SiH2]OCc1ccc([N+](=O)[O-])cc1 + CO → COC(O)[SiH2]OCc1ccc([N+](=O)[O-])cc1,-58.3,-3.6
O=C[SiH2]OCc1ccc([N+](=O)[O-])cc1 + 3 [H][H] → Nc1ccc(CO[SiH2]C=O)cc1 + 2 O,-463.8,-450.3
O=C[SiH2]OCc1ccc([N+](=O)[O-])cc1 + C#N → N#CC(O)[SiH2]OCc1ccc([N+](=O)[O-])cc1,-86.6,-36.9